Enthalpies of isomers of C5H6N4 (calculated, gas phase, 298.15 K, ±0.4 kcal/mol)

isomer: ΔH relative to the lowest isomer listed (kcal/mol)
c1ncc2c(n1)NCN2: 0.0
N#Cc1cc(CN)n[nH]1: 11.4
c1nnc2c(n1)NCC2: 14.4
c1nnnc2c1CCN2: 33.3